# Enthalpies of homolysis, calculated (gas phase, 298.15 K, from a machine-learned potential, ±0.5 kcal/mol)

## CNc1ccncc1O

| bond | radicals formed | enthalpy of homolysis (kcal/mol) |
| --- | --- | --- |
| C-H | CNc1[c]cncc1O + [H] (hydrogen atom) | 113.4 |
| C-O | CNc1[c]cncc1 + [OH] (hydroxyl radical) | 111.7 |
| C-H | CNc1c[c]ncc1O + [H] (hydrogen atom) | 107.6 |
| C-H | CNc1ccn[c]c1O + [H] (hydrogen atom) | 106.4 |
| C-N | C[NH] + Oc1[c]ccnc1 | 104.0 |
| C-H | [CH2]Nc1ccncc1O + [H] (hydrogen atom) | 91.6 |
| N-H | C[N]c1ccncc1O + [H] (hydrogen atom) | 86.1 |
| O-H | CNc1ccncc1[O] + [H] (hydrogen atom) | 78.5 |
| C-N | [CH3] (methyl radical) + [NH]c1ccncc1O | 70.5 |

## O=C(NCCO)c1cccc(S)c1

| bond | radicals formed | enthalpy of homolysis (kcal/mol) |
| --- | --- | --- |
| C-H | O=C(NCCO)c1cc[c]c(S)c1 + [H] (hydrogen atom) | 113.4 |
| C-H | O=C(NCCO)c1c[c]cc(S)c1 + [H] (hydrogen atom) | 112.9 |
| C-H | O=C(NCCO)c1[c]c(S)ccc1 + [H] (hydrogen atom) | 111.5 |
| C-H | O=C(NCCO)c1[c]ccc(S)c1 + [H] (hydrogen atom) | 111.3 |
| N-H | O=C([N]CCO)c1cccc(S)c1 + [H] (hydrogen atom) | 105.8 |
| O-H | [O]CCNC(=O)c1cccc(S)c1 + [H] (hydrogen atom) | 105.6 |
| C-C | O=[C]NCCO + Sc1c[c]ccc1 | 101.8 |
| C-N | [NH]C(=O)c1cccc(S)c1 + [CH2]CO | 96.7 |
| C-N | O=[C]c1cccc(S)c1 + [NH]CCO | 96.6 |
| C-O | [CH2]CNC(=O)c1cccc(S)c1 + [OH] (hydroxyl radical) | 96.5 |
| C-H | O=C(N[CH]CO)c1cccc(S)c1 + [H] (hydrogen atom) | 92.9 |
| C-H | O=C(NC[CH]O)c1cccc(S)c1 + [H] (hydrogen atom) | 92.3 |
| C-S | O=C(NCCO)c1c[c]ccc1 + [SH] (sulfanyl radical) | 87.8 |
| C-C | [CH2]NC(=O)c1cccc(S)c1 + [CH2]O | 81.7 |
| S-H | O=C(NCCO)c1cccc([S])c1 + [H] (hydrogen atom) | 81.1 |

## O=C(O)c1cccc(-c2ccccc2)n1

| bond | radicals formed | enthalpy of homolysis (kcal/mol) |
| --- | --- | --- |
| C-H | O=C(O)c1[c]ccc(-c2ccccc2)n1 + [H] (hydrogen atom) | 116.2 |
| C-C | O=C(O)c1ccc[c]n1 + [c]1ccccc1 (phenyl radical) | 116.0 |
| C-H | O=C(O)c1cccc(-c2cc[c]cc2)n1 + [H] (hydrogen atom) | 113.1 |
| C-H | O=C(O)c1cccc(-c2c[c]ccc2)n1 + [H] (hydrogen atom) | 112.9 |
| C-H | O=C(O)c1cc[c]c(-c2ccccc2)n1 + [H] (hydrogen atom) | 112.9 |
| C-O | O=[C]c1cccc(-c2ccccc2)n1 + [OH] (hydroxyl radical) | 112.8 |
| C-H | O=C(O)c1c[c]cc(-c2ccccc2)n1 + [H] (hydrogen atom) | 112.7 |
| O-H | [O]C(=O)c1cccc(-c2ccccc2)n1 + [H] (hydrogen atom) | 112.4 |
| C-H | O=C(O)c1cccc(-c2[c]cccc2)n1 + [H] (hydrogen atom) | 111.8 |
| C-C | O=[C]O + [c]1cccc(-c2ccccc2)n1 | 102.3 |

## O=[N+]([O-])CC#CCCl

| bond | radicals formed | enthalpy of homolysis (kcal/mol) |
| --- | --- | --- |
| C-C | [C]#CC[N+](=O)[O-] + [CH2]Cl | 121.1 |
| C-C | [CH2][N+](=O)[O-] + [C]#CCCl | 120.5 |
| C-H | O=[N+]([O-])CC#C[CH]Cl + [H] (hydrogen atom) | 87.0 |
| C-H | O=[N+]([O-])[CH]C#CCCl + [H] (hydrogen atom) | 86.9 |
| C-Cl | [CH2]C#CC[N+](=O)[O-] + [Cl] (chlorine atom) | 69.5 |
| C-N | O=[N+][O-] + [CH2]C#CCCl | 44.4 |

## CCOC1(CCO)CCCC2NCOC21

| bond | radicals formed | enthalpy of homolysis (kcal/mol) |
| --- | --- | --- |
| O-H | CCOC1(CC[O])CCCC2NCOC21 + [H] (hydrogen atom) | 104.0 |
| C-H | [CH2]COC1(CCO)CCCC2NCOC21 + [H] (hydrogen atom) | 102.6 |
| C-H | CCOC1(CCO)[CH]CCC2NCOC21 + [H] (hydrogen atom) | 99.7 |
| C-H | CCOC1(CCO)C[CH]CC2NCOC21 + [H] (hydrogen atom) | 99.4 |
| C-H | CCOC1([CH]CO)CCCC2NCOC21 + [H] (hydrogen atom) | 99.3 |
| C-H | CCOC1(CCO)CC[CH]C2NCOC21 + [H] (hydrogen atom) | 96.7 |
| C-H | C[CH]OC1(CCO)CCCC2NCOC21 + [H] (hydrogen atom) | 94.3 |
| C-H | CCOC1(CCO)CCCC2N[CH]OC21 + [H] (hydrogen atom) | 94.2 |
| C-O | [CH2]CC1(OCC)CCCC2NCOC21 + [OH] (hydroxyl radical) | 93.3 |
| C-H | CCOC1(CCO)CCC[C]2NCOC21 + [H] (hydrogen atom) | 93.1 |
| N-H | CCOC1(CCO)CCCC2[N]COC21 + [H] (hydrogen atom) | 92.6 |
| C-H | CCOC1(CCO)CCCC2NCO[C]21 + [H] (hydrogen atom) | 92.1 |
| C-H | CCOC1(C[CH]O)CCCC2NCOC21 + [H] (hydrogen atom) | 91.8 |
| C-C | CCO[C]1CCCC2NCOC12 + [CH2]CO | 86.9 |
| C-C | [CH2]C1(OCC)CCCC2NCOC21 + [CH2]O | 86.2 |
| C-C | [CH3] (methyl radical) + [CH2]OC1(CCO)CCCC2NCOC21 | 85.7 |
| C-O | CC[O] + OCC[C]1CCCC2NCOC12 | 84.5 |
| C-O | [CH2]C (ethyl radical) + [O]C1(CCO)CCCC2NCOC21 | 83.5 |

## CCC(C(=O)NC)C(F)(F)F

| bond | radicals formed | enthalpy of homolysis (kcal/mol) |
| --- | --- | --- |
| C-F | CCC([C](F)F)C(=O)NC + [F] (fluorine atom) | 126.6 |
| N-H | CCC(C(=O)[N]C)C(F)(F)F + [H] (hydrogen atom) | 108.0 |
| C-H | [CH2]CC(C(=O)NC)C(F)(F)F + [H] (hydrogen atom) | 102.0 |
| C-H | C[CH]C(C(=O)NC)C(F)(F)F + [H] (hydrogen atom) | 99.4 |
| C-N | CCC([C]=O)C(F)(F)F + C[NH] | 98.1 |
| C-N | CCC(C([NH])=O)C(F)(F)F + [CH3] (methyl radical) | 96.1 |
| C-H | CC[C](C(=O)NC)C(F)(F)F + [H] (hydrogen atom) | 95.8 |
| C-H | [CH2]NC(=O)C(CC)C(F)(F)F + [H] (hydrogen atom) | 94.1 |
| C-C | CC[CH]C(=O)NC + F[C](F)F | 92.6 |
| C-C | [CH3] (methyl radical) + [CH2]C(C(=O)NC)C(F)(F)F | 91.0 |
| C-C | [CH2]C (ethyl radical) + CNC(=O)[CH]C(F)(F)F | 88.5 |
| C-C | CC[CH]C(F)(F)F + CN[C]=O | 86.1 |

## COC(=O)COC(=O)CCO

| bond | radicals formed | enthalpy of homolysis (kcal/mol) |
| --- | --- | --- |
| O-H | COC(=O)COC(=O)CC[O] + [H] (hydrogen atom) | 108.3 |
| C-O | COC(=O)C[O] + O=[C]CCO | 103.7 |
| C-O | C[O] (methoxy radical) + O=[C]COC(=O)CCO | 101.3 |
| C-H | [CH2]OC(=O)COC(=O)CCO + [H] (hydrogen atom) | 100.4 |
| C-C | COC(=O)CO[C]=O + [CH2]CO | 98.4 |
| C-H | COC(=O)COC(=O)[CH]CO + [H] (hydrogen atom) | 97.9 |
| C-O | [CH2]CC(=O)OCC(=O)OC + [OH] (hydroxyl radical) | 97.0 |
| C-H | COC(=O)COC(=O)C[CH]O + [H] (hydrogen atom) | 96.5 |
| C-H | COC(=O)[CH]OC(=O)CCO + [H] (hydrogen atom) | 94.5 |
| C-C | CO[C]=O + [CH2]OC(=O)CCO | 91.9 |
| C-O | [CH3] (methyl radical) + [O]C(=O)COC(=O)CCO | 90.7 |
| C-C | [CH2]C(=O)OCC(=O)OC + [CH2]O | 86.2 |
| C-O | [CH2]C(=O)OC + [O]C(=O)CCO | 85.6 |